# Isomers (calculated, isolated molecules, 298.15 K)

## C9H17NO2 (±0.2 kcal/mol)

isomer: enthalpy above the lowest of these (kcal/mol)
- C/N=C(\CCC(=O)O)C(C)(C)C: 0.0
- C/N=C(/CCC(=O)O)C(C)(C)C: 3.5

## C13H23NO2S (±0.3 kcal/mol)

- CC[C@@]1(C(=O)[C@H]2OCC[C@@H]2C)CCCNCS1: 0.5
- CC[C@@]1(C(=O)[C@H]2OCC[C@H]2C)CCCNCS1: 2.6
- CC[C@@]1(C(=O)[C@@H]2OCC[C@H]2C)CCCNCS1: 0.0
- CC[C@@]1(C(=O)[C@@H]2OCC[C@@H]2C)CCCNCS1: 2.4

## C7H12OS (±0.19 kcal/mol)

- C=C[C@@H](S)OC/C=C\C: 1.3
- C=C[C@@H](S)OC/C=C/C: 0.0

## C10H10N2O4 (±0.7 kcal/mol)

- NCC(=O)/C=C(\O)c1ccc([N+](=O)[O-])cc1: 0.0
- COC(=O)C/N=C/c1ccc([N+](=O)[O-])cc1: 7.6

## C19H27NO3S (±0.3 kcal/mol)

- COc1cc(OC[C@@H]2CCCSC2)nc2c1CC[C@@H](C=O)CCC2: 0.7
- COc1cc(OC[C@@H]2CCCSC2)nc2c1CC[C@H](C=O)CCC2: 0.0

## C13H16N4O3 (±0.3 kcal/mol)

- CC[C@@H](c1ccccc1)[C@@H](Nc1nnon1)C(=O)OC: 0.4
- CC[C@@H](c1ccccc1)[C@H](Nc1nnon1)C(=O)OC: 0.0

## C15H21NOS (±0.3 kcal/mol)

- CS[C@@H]1CC[C@H](C(N)=O)C[C@H]1Cc1ccccc1: 0.8
- CS[C@@H]1CC[C@@H](C(N)=O)C[C@H]1Cc1ccccc1: 0.1
- CS[C@@H]1CC[C@H](C(N)=O)C[C@@H]1Cc1ccccc1: 0.0
- CS[C@@H]1CC[C@@H](C(N)=O)C[C@@H]1Cc1ccccc1: 0.4

## C8H16O (±0.19 kcal/mol)

- C/C=C\[C@@H](O)C(C)(C)C: 1.4
- C/C=C/[C@@H](O)C(C)(C)C: 0.0